Calculated isomers of C3H6N6O4S (isolated molecules, 298.15 K, machine-learned potential, ±0.2 kcal/mol)

| isomer | relative enthalpy (kcal/mol) |
| --- | --- |
| O=S(=O)(N[C@H](O)/C=N/O)c1nn[nH]n1 | 0.0 |
| O=S(=O)(N[C@H](O)/C=N\O)c1nn[nH]n1 | 0.9 |